Geometry, calculated (isolated molecules, Å, at the energy minimum):

**Nc1ccc([C@@H]2CC[C@H]2c2ccco2)cc1, C14H15NO**

Rotational constants (GHz): 0.964, 0.296, 0.255

31
C14H15NO
H -2.24 -0.78 -4.59
C -1.48 -0.56 2.13
H -3.84 0.87 -3.11
C 1.59 -0.39 1.33
C 3.35 1.15 0.73
H -3.31 -0.84 0.96
C 2.93 -0.07 1.27
H 5.33 0.71 0.71
C 1.03 1.70 0.32
C -3.06 0.18 -2.82
H 4.95 2.17 0.01
H -0.76 -1.20 2.63
C 2.38 2.03 0.25
C -2.38 -1.36 1.16
H -0.58 -1.85 0.02
C -2.25 -0.65 -3.52
H 1.30 -1.34 1.76
H -0.66 -2.04 -2.73
N 4.70 1.50 0.72
H 2.68 2.98 -0.17
C 0.60 0.49 0.86
H -1.96 0.08 2.86
H -1.45 1.00 0.63
H 3.67 -0.76 1.65
O -2.81 0.09 -1.49
C -1.35 -1.08 0.04
C -0.85 0.13 0.90
C -1.43 -1.31 -2.55
C -1.81 -0.83 -1.33
H -2.59 -2.41 1.40
H 0.29 2.40 -0.05

**CN(/C=C\c1cccs1)CC(=O)O, C9H11NO2S**

Rotational constants (GHz): 1.195, 0.413, 0.382

24
C9H11NO2S
C 0.12 -3.93 0.58
H -1.58 -1.27 -0.49
H 0.16 -0.25 2.83
C -0.91 -1.93 0.04
O 1.93 2.36 -0.11
C -0.11 -0.23 1.79
C -0.39 0.98 1.27
H -1.53 2.75 -1.28
C 0.27 0.86 -1.05
C -1.17 2.65 -0.26
C -0.17 -1.52 1.12
C -0.75 -3.31 -0.27
N -0.69 1.29 -0.06
H 0.43 -4.96 0.58
H -1.25 -3.81 -1.08
O 2.44 1.13 -1.92
S 0.74 -2.85 1.75
H 3.28 1.59 -1.78
C 1.61 1.55 -0.94
H -0.39 3.40 -0.08
H -2.00 2.84 0.41
H 0.45 -0.21 -0.98
H -0.40 1.82 1.95
H -0.13 1.05 -2.05

**C=Cc1ccc(P(=O)(O)O)o1, C6H7O4P**

Rotational constants (GHz): 2.037, 0.612, 0.522

18
C6H7O4P
O 0.54 3.41 -0.94
H 0.66 1.77 -3.35
O -1.45 2.02 -1.76
C 0.69 -0.16 1.91
C 0.28 0.91 0.01
H 0.07 -2.90 2.05
C 0.15 -1.03 1.01
H -0.89 -4.21 0.23
O 0.77 1.32 -2.50
H 1.15 2.03 1.64
C -0.69 -3.16 0.10
C -0.16 -2.44 1.10
H -0.91 -2.71 -0.85
O -0.11 -0.39 -0.16
H -1.95 2.74 -1.36
H 1.00 -0.40 2.92
P 0.07 2.08 -1.31
C 0.77 1.10 1.26

**CCCC(=O)O/N=C\N, C5H10N2O2**

Rotational constants (GHz): 3.877, 0.738, 0.628

19
C5H10N2O2
H 0.94 -0.52 -0.59
H 2.74 2.01 -0.68
C -0.36 -0.17 1.04
H 0.34 1.10 -0.49
H -3.55 -1.47 0.45
C 0.73 0.29 0.12
H -2.88 -0.94 -2.39
N -1.57 -0.51 -0.94
C 1.98 0.71 0.87
H 2.33 -0.12 1.48
C -2.72 -0.93 -1.32
C 3.07 1.17 -0.08
H -4.49 -1.85 -0.94
H 3.35 0.37 -0.76
H 3.96 1.47 0.46
O -1.54 -0.58 0.49
H 1.72 1.51 1.57
O -0.28 -0.22 2.24
N -3.75 -1.33 -0.53

**C(=C/C1CC1)/CCc1ccccc1, C13H16**

Rotational constants (GHz): 0.987, 0.744, 0.528

29
C13H16
H -2.29 2.64 -1.57
H -2.08 1.59 0.72
H -1.92 -1.10 -1.95
C 0.99 1.21 2.31
C -0.02 0.46 2.92
C -1.17 0.76 -1.13
H 2.13 -2.22 -0.44
H -0.27 1.33 -0.93
H 0.17 -2.33 1.00
C -2.40 1.57 -1.49
C 1.42 -0.60 0.75
C 2.14 -1.13 -0.45
H -3.09 1.12 -2.18
C 0.16 -1.17 -2.02
C -2.28 0.95 -0.13
C -1.00 -0.57 -1.73
H 2.19 -0.91 -2.59
H -2.89 0.09 0.09
H -0.57 0.87 3.75
C 1.53 -0.62 -1.77
C 0.41 -1.34 1.37
H 1.51 0.47 -1.74
H -1.08 -1.40 2.91
H 2.48 1.26 0.77
C 1.70 0.68 1.24
H 1.23 2.20 2.67
C -0.30 -0.81 2.45
H 3.19 -0.82 -0.40
H 0.12 -2.17 -2.43